Bonds broken and formed (calculated, isolated molecules, 298.15 K, bond dissociation enthalpies in kJ/mol, from a machine-learned potential, ±2 kJ/mol):

COCC(O)C[N+](=O)[O-] + O -> O=[N+]([O-])CC(O)CO + CO
Broken: C-O in COCC(O)C[N+](=O)[O-] 364, O-H in O 496
Formed: C-O in O=[N+]([O-])CC(O)CO 401, O-H in CO 438
ΔH = 860 - 839 = 21 kJ/mol

COCC(O)Cc1ccccc1 + BrBr -> COCC(O)CBr + Brc1ccccc1
Broken: C-C in COCC(O)Cc1ccccc1 435, Br-Br in BrBr 192
Formed: C-Br in COCC(O)CBr 300, C-Br in Brc1ccccc1 343
ΔH = 627 - 643 = -16 kJ/mol